**Bond dissociation enthalpies (computed, isolated molecules, 298.15 K, some bonds left out, ±0.5 kcal/mol)**

O=C(C=CCO)B(O)O:

bond: radicals formed | bond dissociation enthalpy (kcal/mol)
B-O: O=C([B]O)C=CCO + [OH] | 152.0
C-H: O=C(C=[C]CO)B(O)O + [H] | 110.5
C-H: O=C([C]=CCO)B(O)O + [H] | 107.3
O-H: [O]CC=CC(=O)B(O)O + [H] | 106.4
C-C: [CH]=CC(=O)B(O)O + [CH2]O | 98.2
C-C: O=[C]B(O)O + [CH]=CCO | 93.5
C-B: O=[C]C=CCO + O[B]O | 92.9
C-O: [CH2]C=CC(=O)B(O)O + [OH] | 75.7
C-H: O=C(C=C[CH]O)B(O)O + [H] | 75.0

C=CCC=CC(C)=O:

C-H: [CH]=CCC=CC(C)=O + [H] | 111.3
C-H: C=CCC=[C]C(C)=O + [H] | 110.0
C-H: C=[C]CC=CC(C)=O + [H] | 108.3
C-H: C=CC[C]=CC(C)=O + [H] | 107.7
C-H: [CH2]C(=O)C=CCC=C + [H] | 96.9
C-C: [CH]=CCC=C + C[C]=O | 96.6
C-C: [CH2]C=C + [CH]=CC(C)=O | 86.5
C-C: C=CCC=C[C]=O + [CH3] | 84.0
C-C: [CH]=C + [CH2]C=CC(C)=O | 83.2
C-H: C=C[CH]C=CC(C)=O + [H] | 75.5

CCCC(C)SC:

C-H: [CH2]CCC(C)SC + [H] | 101.4
C-H: [CH2]C(CCC)SC + [H] | 100.4
C-H: C[CH]CC(C)SC + [H] | 98.3
C-H: CC[CH]C(C)SC + [H] | 97.8
C-H: [CH2]SC(C)CCC + [H] | 93.0
C-H: CCC[C](C)SC + [H] | 91.6
C-C: [CH3] + [CH2]CC(C)SC | 89.1
C-C: [CH2]C + [CH2]C(C)SC | 87.1
C-C: CCC[CH]SC + [CH3] | 81.9
C-C: [CH2]CC + C[CH]SC | 81.4
C-S: CCCC(C)[S] + [CH3] | 73.1
C-S: C[CH]CCC + C[S] | 71.4

O=C(OCS)C(O)O:

O-H: [O]C(O)C(=O)OCS + [H] | 107.2
C-O: O=[C]C(O)O + [O]CS | 100.4
C-H: O=C(O[CH]S)C(O)O + [H] | 97.3
C-C: O=[C]OCS + O[CH]O | 90.9
S-H: O=C(OC[S])C(O)O + [H] | 87.9
C-O: O=C([CH]O)OCS + [OH] | 84.3
C-H: O=C(OCS)[C](O)O + [H] | 83.6
C-S: [CH2]OC(=O)C(O)O + [SH] | 74.7

CCC=CC(F)(F)F:

C-F: CCC=C[C](F)F + [F] | 117.2
C-H: CCC=[C]C(F)(F)F + [H] | 113.5
C-C: [CH]=CCC + F[C](F)F | 110.8
C-H: CC[C]=CC(F)(F)F + [H] | 109.4
C-C: [CH2]C + [CH]=CC(F)(F)F | 103.1
C-H: [CH2]CC=CC(F)(F)F + [H] | 102.1
C-H: C[CH]C=CC(F)(F)F + [H] | 84.9
C-C: [CH3] + [CH2]C=CC(F)(F)F | 76.2

CC(C)CC(C)C(C)C:

C-H: [CH2]C(C)CC(C)C(C)C + [H] | 101.7
C-H: [CH2]C(C)C(C)CC(C)C + [H] | 101.1
C-H: [CH2]C(CC(C)C)C(C)C + [H] | 101.0
C-H: CC(C)[CH]C(C)C(C)C + [H] | 98.3
C-H: C[C](CC(C)C)C(C)C + [H] | 96.1
C-H: C[C](C)CC(C)C(C)C + [H] | 96.1
C-H: C[C](C)C(C)CC(C)C + [H] | 95.6
C-C: [CH3] + C[CH]CC(C)C(C)C | 87.8
C-C: C[CH]C(C)CC(C)C + [CH3] | 87.2
C-C: CC(C)[CH]CC(C)C + [CH3] | 86.7
C-C: C[CH]C + [CH2]C(C)C(C)C | 86.6
C-C: [CH2]C(C)C + C[CH]C(C)C | 86.1
C-C: C[CH]CC(C)C + C[CH]C | 84.0

C=CSC(F)C=C:

C-H: [CH]=CC(F)SC=C + [H] | 112.2
C-H: [CH]=CSC(F)C=C + [H] | 111.2
C-H: C=[C]C(F)SC=C + [H] | 109.5
C-H: C=[C]SC(F)C=C + [H] | 104.6
C-C: C=CS[CH]F + [CH]=C | 97.9
C-F: C=C[CH]SC=C + [F] | 94.4
C-S: [CH]=C + C=CC(F)[S] | 85.4
C-H: C=CS[C](F)C=C + [H] | 83.8
C-S: C=C[S] + C=C[CH]F | 53.1

C#CCN=CCN(C)C:

C-H: [C]#CCN=CCN(C)C + [H] | 133.3
C-C: [C]#C + [CH2]N=CCN(C)C | 110.9
C-H: C#CCN=[C]CN(C)C + [H] | 96.8
C-H: C#CCN=CCN([CH2])C + [H] | 92.7
C-C: [CH]=NCC#C + [CH2]N(C)C | 82.5
C-H: C#C[CH]N=CCN(C)C + [H] | 81.7
C-H: C#CCN=C[CH]N(C)C + [H] | 79.4
C-N: C#CCN=CC[N]C + [CH3] | 79.0
C-N: C#CCN=C[CH2] + C[N]C | 68.6
C-N: C#C[CH2] + CN(C)CC=[N] | 61.2